**Geometry, calculated (gas phase, Å, at the energy minimum)**

**FC(F)C1=C[C@H]1CCl, C5H5ClF2**

13
FC(F)C1=C[C@H]1CCl C5H5ClF2
H -2.517 -1.324 -0.117
C 0.570 0.587 -0.436
H 1.084 0.267 1.621
Cl 2.463 2.021 0.879
C 1.572 0.479 0.674
C -1.449 -1.404 -0.309
H -1.332 2.096 -0.013
F -1.272 -2.022 -1.503
C -0.758 -0.102 -0.307
H 2.321 -0.282 0.472
C -0.787 1.186 -0.178
F -0.902 -2.207 0.641
H 1.006 0.706 -1.424

Rotational constants (GHz): 4.327, 0.703, 0.664

**FC(F)C1=C[C@H]1Cl, C4H3ClF2**

10
FC(F)C1=C[C@H]1Cl C4H3ClF2
H -0.010 -1.944 0.723
C 0.116 -1.457 -0.243
C -0.084 0.003 -0.163
C 0.384 1.253 0.453
F -0.761 -2.001 -1.118
H -1.642 1.527 -0.880
F 1.367 -1.725 -0.693
Cl 0.127 1.519 2.203
H 1.287 1.760 0.146
C -0.785 1.064 -0.428

Rotational constants (GHz): 4.712, 1.088, 1.002